Bond dissociation enthalpies (calculated, gas phase, 298.15 K, some bonds left out, ±0.6 kcal/mol)

**C#CCC(=NC)NC(C)=O**

| bond | radicals formed | bond dissociation enthalpy (kcal/mol) |
| --- | --- | --- |
| C-H | [C]#CCC(=NC)NC(C)=O + [H] | 133.3 |
| C-C | [C]#C + [CH2]C(=NC)NC(C)=O | 113.2 |
| N-H | C#CCC([N]C(C)=O)=NC + [H] | 99.5 |
| C-N | C#CC[C]=NC + CC([NH])=O | 98.3 |
| C-H | C#CCC(=NC)NC([CH2])=O + [H] | 98.2 |
| C-C | C#CCC(=NC)N[C]=O + [CH3] | 87.2 |
| C-H | C#CCC(=N[CH2])NC(C)=O + [H] | 86.6 |
| C-N | C#CCC([NH])=NC + C[C]=O | 84.6 |
| C-H | C#C[CH]C(=NC)NC(C)=O + [H] | 82.6 |
| C-N | C#CCC(=[N])NC(C)=O + [CH3] | 76.3 |
| C-C | C#C[CH2] + CN=[C]NC(C)=O | 74.9 |

**Cc1ccc(-c2cc(CN)no2)cc1**

| bond | radicals formed | bond dissociation enthalpy (kcal/mol) |
| --- | --- | --- |
| C-C | Cc1cc[c]cc1 + NCc1c[c]on1 | 126.6 |
| C-H | Cc1ccc(-c2[c]c(CN)no2)cc1 + [H] | 120.8 |
| C-H | Cc1c[c]c(-c2cc(CN)no2)cc1 + [H] | 112.8 |
| C-H | Cc1[c]cc(-c2cc(CN)no2)cc1 + [H] | 112.7 |
| C-C | [CH3] + NCc1cc(-c2cc[c]cc2)on1 | 103.7 |
| C-C | Cc1ccc(-c2c[c]no2)cc1 + [CH2]N | 101.4 |
| N-H | Cc1ccc(-c2cc(C[NH])no2)cc1 + [H] | 100.5 |
| C-H | [CH2]c1ccc(-c2cc(CN)no2)cc1 + [H] | 88.3 |
| C-H | Cc1ccc(-c2cc([CH]N)no2)cc1 + [H] | 83.6 |
| C-N | [CH2]c1cc(-c2ccc(C)cc2)on1 + [NH2] | 76.5 |

**CP(C)COB(O)O**

| bond | radicals formed | bond dissociation enthalpy (kcal/mol) |
| --- | --- | --- |
| B-O | CP(C)CO[B]O + [OH] | 148.0 |
| B-O | CP(C)C[O] + O[B]O | 128.4 |
| O-H | CP(C)COB([O])O + [H] | 119.8 |
| C-H | [CH2]P(C)COB(O)O + [H] | 98.9 |
| C-H | CP(C)[CH]OB(O)O + [H] | 94.2 |
| C-O | [CH2]P(C)C + [O]B(O)O | 90.2 |
| C-P | [CH3] + C[P]COB(O)O | 75.9 |
| C-P | C[P]C + [CH2]OB(O)O | 69.9 |

**O=C1CC1c1ccc([N+](=O)[O-])cc1**

| bond | radicals formed | bond dissociation enthalpy (kcal/mol) |
| --- | --- | --- |
| C-H | O=C1CC1c1c[c]c([N+](=O)[O-])cc1 + [H] | 115.7 |
| C-H | O=C1CC1c1[c]cc([N+](=O)[O-])cc1 + [H] | 113.6 |
| C-H | O=C1C[C]1c1ccc([N+](=O)[O-])cc1 + [H] | 89.8 |
| C-N | O=C1CC1c1cc[c]cc1 + O=[N+][O-] | 73.7 |

**CSc1ccc2c(C3CC3)c[nH]c2c1**

| bond | radicals formed | bond dissociation enthalpy (kcal/mol) |
| --- | --- | --- |
| C-C | CSc1ccc2[c]c[nH]c2c1 + [CH]1CC1 | 119.4 |
| C-H | CSc1ccc2c(C3CC3)[c][nH]c2c1 + [H] | 119.3 |
| C-H | CSc1c[c]c2c(C3CC3)c[nH]c2c1 + [H] | 113.2 |
| C-H | CSc1[c]c2[nH]cc(C3CC3)c2cc1 + [H] | 113.0 |
| C-H | CSc1[c]cc2c(C3CC3)c[nH]c2c1 + [H] | 112.8 |
| C-H | CSc1ccc2c(C3[CH]C3)c[nH]c2c1 + [H] | 108.7 |
| C-H | CSc1ccc2c([C]3CC3)c[nH]c2c1 + [H] | 97.7 |
| C-H | [CH2]Sc1ccc2c(C3CC3)c[nH]c2c1 + [H] | 93.3 |
| N-H | CSc1ccc2c(c1)[N]C=C2C1CC1 + [H] | 86.4 |
| C-S | C[S] + [c]1ccc2c(C3CC3)c[nH]c2c1 | 86.3 |
| C-S | [CH3] + [S]c1ccc2c(C3CC3)c[nH]c2c1 | 64.3 |

**COC(=O)c1cc(OC)n[nH]1**

| bond | radicals formed | bond dissociation enthalpy (kcal/mol) |
| --- | --- | --- |
| C-H | COC(=O)c1[c]c(OC)n[nH]1 + [H] | 122.6 |
| C-C | CO[C]=O + COc1c[c][nH]n1 | 114.8 |
| C-O | COC(=O)c1c[c]n[nH]1 + C[O] | 108.2 |
| C-O | C[O] + COc1cc([C]=O)[nH]n1 | 101.9 |
| N-H | COC(=O)C1=CC(OC)=N[N]1 + [H] | 101.2 |
| C-H | [CH2]OC(=O)c1cc(OC)n[nH]1 + [H] | 99.5 |
| C-H | [CH2]Oc1cc(C(=O)OC)[nH]n1 + [H] | 98.8 |
| C-O | [CH3] + COc1cc(C([O])=O)[nH]n1 | 90.4 |
| C-O | COC(=O)c1cc([O])n[nH]1 + [CH3] | 66.4 |

**CSc1ncccc1OC(C)=O**

| bond | radicals formed | bond dissociation enthalpy (kcal/mol) |
| --- | --- | --- |
| C-H | CSc1ncc[c]c1OC(C)=O + [H] | 114.2 |
| C-H | CSc1nc[c]cc1OC(C)=O + [H] | 114.0 |
| C-H | CSc1n[c]ccc1OC(C)=O + [H] | 108.4 |
| C-O | CSc1[c]cccn1 + CC([O])=O | 100.4 |
| C-H | [CH2]C(=O)Oc1cccnc1SC + [H] | 98.7 |
| C-H | [CH2]Sc1ncccc1OC(C)=O + [H] | 95.0 |
| C-C | CSc1ncccc1O[C]=O + [CH3] | 94.9 |
| C-S | C[S] + CC(=O)Oc1[c]nccc1 | 85.6 |
| C-S | [CH3] + CC(=O)Oc1cccnc1[S] | 74.0 |
| C-O | CSc1ncccc1[O] + C[C]=O | 71.9 |

**COC(=O)c1cc(C(C)C)cc(C(C)C)n1**

| bond | radicals formed | bond dissociation enthalpy (kcal/mol) |
| --- | --- | --- |
| C-H | COC(=O)c1[c]c(C(C)C)cc(C(C)C)n1 + [H] | 114.4 |
| C-H | COC(=O)c1cc(C(C)C)[c]c(C(C)C)n1 + [H] | 112.5 |
| C-H | [CH2]C(C)c1cc(C(C)C)cc(C(=O)OC)n1 + [H] | 102.4 |
| C-H | [CH2]C(C)c1cc(C(=O)OC)nc(C(C)C)c1 + [H] | 101.8 |
| C-C | COC(=O)c1c[c]cc(C(C)C)n1 + C[CH]C | 101.4 |
| C-O | C[O] + CC(C)c1cc([C]=O)nc(C(C)C)c1 | 100.3 |
| C-C | CO[C]=O + CC(C)c1c[c]nc(C(C)C)c1 | 100.3 |
| C-H | [CH2]OC(=O)c1cc(C(C)C)cc(C(C)C)n1 + [H] | 98.9 |
| C-C | COC(=O)c1cc(C(C)C)c[c]n1 + C[CH]C | 98.3 |
| C-H | COC(=O)c1cc(C(C)C)cc([C](C)C)n1 + [H] | 86.9 |
| C-O | [CH3] + CC(C)c1cc(C([O])=O)nc(C(C)C)c1 | 86.9 |
| C-H | COC(=O)c1cc([C](C)C)cc(C(C)C)n1 + [H] | 86.8 |
| C-C | C[CH]c1cc(C(=O)OC)nc(C(C)C)c1 + [CH3] | 78.4 |
| C-C | C[CH]c1cc(C(C)C)cc(C(=O)OC)n1 + [CH3] | 77.4 |